A distorted molecule: calculated positions (Å), displacements from the relaxed shape (Å), forces (eV/Å, ±0.009) and work on the way back, half of force times distance (eV); atoms in the order of the SMILES, hydrogens last

C=C(CO/C=C/c1ccncc1)OC

atom  x (Å)   y (Å)   z (Å)   dx (Å)  dy (Å)  dz (Å)  Fx (eV/Å)  Fy (eV/Å)  Fz (eV/Å)  work (eV)
C1    -2.123  0.897   -1.467  0.029   0.001   -0.008  -2.711     -0.001     0.769      0.042
C2    -1.486  -0.074  -2.098  -0.011  -0.015  -0.004  1.507      0.131      -0.492     0.008
C3    -0.010  0.024   -2.512  0.021   -0.010  -0.010  -0.671     -0.343     -0.126     0.005
O4    0.642   1.168   -1.990  0.003   0.002   -0.004  0.006      -0.132     0.020      0.000
C5    1.093   1.109   -0.715  -0.005  0.019   0.002   0.296      -0.819     1.079      0.007
C6    0.904   0.093   0.184   0.017   -0.020  0.010   0.738      1.857      -0.507     0.015
C7    1.464   0.095   1.547   0.009   -0.034  0.024   0.508      1.524      -1.746     0.045
C8    0.888   -0.672  2.529   -0.004  -0.003  0.009   -0.620     -1.064     0.511      -0.005
C9    1.392   -0.633  3.801   -0.030  0.009   -0.002  1.250      0.447      0.907      0.018
N10   2.469   0.143   4.169   0.009   0.030   0.002   -1.497     -1.726     0.683      0.032
C11   3.024   0.833   3.222   0.021   -0.036  0.015   0.593      2.065      -1.708     0.044
C12   2.546   0.915   1.883   -0.008  0.007   -0.013  -0.121     -1.306     1.943      0.017
O13   -1.957  -1.263  -2.525  -0.002  -0.003  -0.017  0.237      -0.144     0.248      0.002
C14   -3.309  -1.505  -2.261  0.018   -0.004  -0.006  -0.850     -0.548     -1.057     0.003
H15   -1.630  1.818   -1.221  0.006   0.014   -0.028  0.186      0.017      0.031      0.000
H16   -3.230  0.804   -1.175  -0.038  0.004   0.024   1.956      0.176      -0.521     0.043
H17   0.022   0.120   -3.618  -0.003  -0.006  -0.032  0.149      -0.099     0.725      0.012
H18   0.485   -0.920  -2.196  -0.002  -0.036  0.017   -0.073     0.594      -0.269     0.013
H19   1.692   1.993   -0.460  0.008   0.026   0.022   -0.386     -0.405     -0.249     0.010
H20   0.247   -0.686  -0.066  0.020   0.025   -0.005  -0.719     -0.996     -0.241     0.019
H21   0.066   -1.353  2.298   0.021   -0.049  -0.001  0.190      0.310      0.045      0.006
H22   0.994   -1.269  4.585   0.007   -0.011  0.004   -0.057     0.200      -0.065     0.001
H23   3.872   1.494   3.508   0.019   0.023   0.005   -0.535     -0.658     -0.176     0.013
H24   3.071   1.522   1.196   -0.004  -0.001  0.019   0.317      0.423      -0.686     0.007
H25   -3.564  -2.485  -2.698  -0.021  -0.003  -0.035  0.254      0.446      0.253      0.008
H26   -3.924  -0.748  -2.739  0.025   0.003   0.007   -0.122     0.133      -0.177     0.002
H27   -3.563  -1.496  -1.222  -0.033  -0.004  -0.039  0.178      -0.081     0.808      0.019

Sum of the work: 0.384 eV. Energy above the relaxed shape: 0.391 eV